Bond lengths and angles of C=CCNC(=O)OCN(C)C (computed, gas phase, atoms numbered as in the SMILES, hydrogens last)

bond: length (Å)
C1=C2: 1.330
C2-C3: 1.503
C3-N4: 1.441
N4-C5: 1.357
C5=O6: 1.210
C5-O7: 1.351
O7-C8: 1.462
C8-N9: 1.414
N9-C10: 1.453
N9-C11: 1.452
C1-H12: 1.082
C1-H13: 1.080
C2-H14: 1.084
C3-H15: 1.091
C3-H16: 1.090
N4-H17: 1.004
C8-H18: 1.085
C8-H19: 1.086
C10-H20: 1.089
C10-H21: 1.087
C10-H22: 1.098
C11-H23: 1.097
C11-H24: 1.089
C11-H25: 1.089

angle: value (degrees)
C1-C2-C3: 125.3
C2-C3-N4: 114.6
C3-N4-C5: 120.8
N4-C5-O6: 124.9
N4-C5-O7: 109.9
O6-C5-O7: 125.2
C5-O7-C8: 116.0
O7-C8-N9: 113.8
C8-N9-C10: 114.0
C8-N9-C11: 113.6
C10-N9-C11: 111.8